Binding of pairs of molecules (calculated, gas phase, best geometry found, against the relaxed molecules far apart, ±0.1 kcal/mol)

pair: interaction energy (kcal/mol); closest contact
- CC#CC=S with C (methane): -1.4; H···H 2.77 Å
- C[C@@](N)(O)Br with C1CCOC1 (tetrahydrofuran): -7.9; H···O 1.75 Å
- O=COCO with c1ccccc1 (benzene): -4.1; H···C 2.38 Å
- C#CC[S@@](C)=O with F (hydrogen fluoride): -13.4; O···H 1.61 Å
- CP(C)/C=N/N with CBr (bromomethane): -4.8; N···H 2.48 Å
- CC(=O)C#[N+][O-] with O=c1cccc[nH]1 (2-pyridone): -11.0; O···H 1.96 Å
- CCCN with c1ccncc1 (pyridine): -3.6; H···H 2.64 Å
- C[P@@H]CN with c1ccsc1 (thiophene): -2.9; H···C 2.77 Å
- C/C=C/SC with C1CCOC1 (tetrahydrofuran): -5.1; H···H 2.38 Å
- C[S@@](=O)C1C=C1 with C#N (hydrogen cyanide): -9.3; O···H 1.96 Å
- C1=CNCC1 with CO (methanol): -7.4; N···H 1.97 Å
- O=C[C@@H](O)Cl with O=c1cccc[nH]1 (2-pyridone): -14.0; H···O 1.66 Å